## Computed bond lengths and angles (gas phase, atoms numbered as in the SMILES, hydrogens last)

### CSCC(=O)/C=C(/O)SC

bond: length (Å)
- C1-S2: 1.801
- S2-C3: 1.807
- C3-C4: 1.515
- C4=O5: 1.222
- C4-C6: 1.459
- C6=C7: 1.350
- C7-O8: 1.357
- C7-S9: 1.750
- S9-C10: 1.803

angle: value (degrees)
- C1-S2-C3: 99.2
- S2-C3-C4: 110.4
- C3-C4-O5: 119.5
- C3-C4-C6: 115.3
- O5-C4-C6: 125.2
- C4-C6-C7: 126.6
- C6-C7-O8: 117.5
- C6-C7-S9: 129.7
- O8-C7-S9: 112.8
- C7-S9-C10: 103.8

### CC(C)N(C)[C@@H]1CSC[C@H]1OCS(N)(=O)=O

bond: length (Å)
- C1-C2: 1.523
- C2-C3: 1.526
- C2-N4: 1.482
- N4-C5: 1.464
- N4-C6: 1.473
- C6-C7: 1.546
- C7-S8: 1.823
- S8-C9: 1.807
- C9-C10: 1.518
- C10-O11: 1.431
- O11-C12: 1.394
- C12-S13: 1.810
- S13-N14: 1.622
- S13=O15: 1.427
- S13=O16: 1.431
- C10-C6: 1.531

angle: value (degrees)
- C1-C2-C3: 108.2
- C1-C2-N4: 113.2
- C3-C2-N4: 110.3
- C2-N4-C5: 110.1
- C2-N4-C6: 116.3
- C5-N4-C6: 109.6
- N4-C6-C7: 117.9
- N4-C6-C10: 112.9
- C7-C6-C10: 109.7
- C6-C7-S8: 107.5
- C7-S8-C9: 93.0
- S8-C9-C10: 104.6
- C9-C10-O11: 111.1
- C9-C10-C6: 106.7

### NC(=O)/C=C\c1cccc(C(=O)O)c1

bond: length (Å)
- N1-C2: 1.358
- C2=O3: 1.217
- C2-C4: 1.495
- C4=C5: 1.339
- C5-C6: 1.473
- C6:C7: 1.400
- C7:C8: 1.389
- C8:C9: 1.390
- C9:C10: 1.393
- C10-C11: 1.484
- C11=O12: 1.205
- C11-O13: 1.348
- C10:C14: 1.393
- C14:C6: 1.394

angle: value (degrees)
- N1-C2-O3: 122.9
- N1-C2-C4: 115.7
- O3-C2-C4: 121.3
- C2-C4-C5: 126.6
- C4-C5-C6: 126.9
- C5-C6-C7: 121.8
- C5-C6-C14: 119.4
- C7-C6-C14: 118.7
- C6-C7-C8: 120.6
- C7-C8-C9: 120.4
- C8-C9-C10: 119.4
- C9-C10-C11: 122.0
- C9-C10-C14: 120.3
- C11-C10-C14: 117.8

### CN(C)C(F)(F)[C@@]1(Cl)CCCC[C@]1(O)OC(=O)c1ccsn1

bond: length (Å)
- C1-N2: 1.463
- N2-C3: 1.465
- N2-C4: 1.410
- C4-F5: 1.355
- C4-F6: 1.386
- C4-C7: 1.566
- C7-Cl8: 1.793
- C7-C9: 1.538
- C9-C10: 1.523
- C10-C11: 1.522
- C11-C12: 1.523
- C12-C13: 1.527
- C13-O14: 1.382
- C13-O15: 1.457
- O15-C16: 1.322
- C16=O17: 1.215
- C16-C18: 1.487
- C18:C19: 1.417
- C19:C20: 1.367
- C20:S21: 1.700
- S21:N22: 1.634
- C13-C7: 1.549
- N22:C18: 1.322

angle: value (degrees)
- C1-N2-C3: 109.6
- C1-N2-C4: 115.4
- C3-N2-C4: 112.3
- N2-C4-F5: 107.9
- N2-C4-F6: 111.9
- N2-C4-C7: 119.1
- F5-C4-F6: 103.8
- F5-C4-C7: 106.9
- F6-C4-C7: 106.1
- C4-C7-Cl8: 109.3
- C4-C7-C9: 108.2
- C4-C7-C13: 114.1
- Cl8-C7-C9: 107.5
- Cl8-C7-C13: 108.9

### CC(C)[C@@H]1C[C@@H]1C(=O)Nc1cccc(OC(F)(F)F)n1

bond: length (Å)
- C1-C2: 1.524
- C2-C3: 1.525
- C2-C4: 1.509
- C4-C5: 1.489
- C5-C6: 1.509
- C6-C7: 1.486
- C7=O8: 1.217
- C7-N9: 1.376
- N9-C10: 1.392
- C10:C11: 1.391
- C11:C12: 1.391
- C12:C13: 1.384
- C13:C14: 1.388
- C14-O15: 1.380
- O15-C16: 1.357
- C16-F17: 1.326
- C16-F18: 1.324
- C16-F19: 1.326
- C14:N20: 1.310
- C6-C4: 1.524
- N20:C10: 1.340

angle: value (degrees)
- C1-C2-C3: 111.1
- C1-C2-C4: 110.6
- C3-C2-C4: 109.5
- C2-C4-C5: 121.7
- C2-C4-C6: 122.1
- C5-C4-C6: 60.1
- C4-C5-C6: 61.1
- C5-C6-C7: 117.9
- C5-C6-C4: 58.8
- C7-C6-C4: 119.0
- C6-C7-O8: 123.7
- C6-C7-N9: 113.2
- O8-C7-N9: 123.1
- C7-N9-C10: 128.4

### CC(C)[C@@H]1C[C@H]1C(=O)Nc1cccc(OC(F)(F)F)n1

bond: length (Å)
- C1-C2: 1.524
- C2-C3: 1.524
- C2-C4: 1.508
- C4-C5: 1.486
- C5-C6: 1.515
- C6-C7: 1.483
- C7=O8: 1.217
- C7-N9: 1.374
- N9-C10: 1.392
- C10:C11: 1.391
- C11:C12: 1.391
- C12:C13: 1.384
- C13:C14: 1.388
- C14-O15: 1.380
- O15-C16: 1.357
- C16-F17: 1.324
- C16-F18: 1.327
- C16-F19: 1.326
- C14:N20: 1.310
- C6-C4: 1.513
- N20:C10: 1.340

angle: value (degrees)
- C1-C2-C3: 111.1
- C1-C2-C4: 110.2
- C3-C2-C4: 110.9
- C2-C4-C5: 120.6
- C2-C4-C6: 119.1
- C5-C4-C6: 60.7
- C4-C5-C6: 60.5
- C5-C6-C7: 116.6
- C5-C6-C4: 58.8
- C7-C6-C4: 116.8
- C6-C7-O8: 122.7
- C6-C7-N9: 113.9
- O8-C7-N9: 123.4
- C7-N9-C10: 128.3